Conformers (calculated, gas phase, atoms numbered as in the SMILES, hydrogens last, from a machine-learned potential, ±0.004 eV):

**C#C[C@H]1CCC[C@H](C2CC2)O1**

conformer: shape, relative energy (eV)
1: C6-C7-C8-C9 86°; C2 on C3 axial; C8 on C7 equatorial, 0.000
2: C6-C7-C8-C9 -157°; C2 on C3 axial; C8 on C7 equatorial, 0.019
3: C6-C7-C8-C9 -42°; C2 on C3 axial; C8 on C7 equatorial, 0.073
4: C6-C7-C8-C9 95°; C2 on C3 equatorial; C8 on C7 axial, 0.120
5: C6-C7-C8-C9 -9°; C2 on C3 equatorial; C8 on C7 axial, 0.217

**C#C[C@H]1CCC[C@@H](C2CC2)O1**

1: C6-C7-C8-C9 -156°; C2 on C3 equatorial; C8 on C7 equatorial, 0.000
2: C6-C7-C8-C9 84°; C2 on C3 equatorial; C8 on C7 equatorial, 0.002
3: C6-C7-C8-C9 -28°; C2 on C3 equatorial; C8 on C7 equatorial, 0.067
4: C6-C7-C8-C9 160°, 0.242
5: C6-C7-C8-C9 84°, 0.252

**N[C@H](CCO)Oc1ccccc1**

1: H13-N1-C2-C3 57°; N1-C2-C3-C4 44°; C2-C3-C4-O5 46°; C3-C4-O5-H20 -74°; N1-C2-O6-C7 -72°, 0.000
2: H13-N1-C2-C3 59°; N1-C2-C3-C4 -172°; C2-C3-C4-O5 -51°; C3-C4-O5-H20 81°; N1-C2-O6-C7 -69°, 0.010
3: H13-N1-C2-C3 65°; N1-C2-C3-C4 78°; C2-C3-C4-O5 68°; C3-C4-O5-H20 75°; N1-C2-O6-C7 -161°, 0.031
4: H13-N1-C2-C3 179°; N1-C2-C3-C4 60°; C2-C3-C4-O5 56°; C3-C4-O5-H20 -86°; N1-C2-O6-C7 -155°, 0.038
5: H13-N1-C2-C3 53°; N1-C2-C3-C4 -75°; C2-C3-C4-O5 66°; C3-C4-O5-H20 -175°; N1-C2-O6-C7 -161°; hydrogen bond N1-H···O5 2.15 Å, 0.047

**C#C[C@H]1N[C@](C(N)=O)(N(C)C)Cc2nn[nH]c21**

1: N4-C5-C6-N7 -12°; C5-C6-N7-H21 -10°; N4-C5-N9-C10 -164°, 0.000
2: N4-C5-C6-N7 19°; C5-C6-N7-H21 11°; N4-C5-N9-C10 -157°, 0.055
3: N4-C5-C6-N7 -155°; C5-C6-N7-H21 12°; N4-C5-N9-C10 -154°, 0.140
4: N4-C5-C6-N7 -72°; C5-C6-N7-H21 -20°; N4-C5-N9-C10 -179°, 0.155

**C#C[C@H]1N[C@@](C(N)=O)(N(C)C)Cc2nn[nH]c21**

1: N4-C5-C6-N7 22°; C5-C6-N7-H21 166°; N4-C5-N9-C10 -60°, 0.000
2: N4-C5-C6-N7 73°; C5-C6-N7-H21 177°; N4-C5-N9-C10 54°, 0.010
3: N4-C5-C6-N7 164°; C5-C6-N7-H21 -18°; N4-C5-N9-C10 71°, 0.067
4: N4-C5-C6-N7 60°; C5-C6-N7-H21 12°; N4-C5-N9-C10 180°, 0.087
5: N4-C5-C6-N7 -136°; C5-C6-N7-H21 16°; N4-C5-N9-C10 -168°, 0.110

**O=C(O)n1cnc(C[C@H]2CSc3nccnc32)n1**

1: O1-C2-O3-H19 180°; O1-C2-N4-C5 -1°; N6-C7-C8-C9 -67°; C7-C8-C9-C10 -179°; hydrogen bond O3-H···N18 2.00 Å, 0.000
2: O1-C2-O3-H19 180°; O1-C2-N4-C5 0°; N6-C7-C8-C9 60°; C7-C8-C9-C10 64°; hydrogen bond O3-H···N18 2.01 Å, 0.006
3: O1-C2-O3-H19 -180°; O1-C2-N4-C5 0°; N6-C7-C8-C9 -78°; C7-C8-C9-C10 68°; hydrogen bond O3-H···N18 2.01 Å, 0.013
4: O1-C2-O3-H19 -180°; O1-C2-N4-C5 1°; N6-C7-C8-C9 64°; C7-C8-C9-C10 -68°; hydrogen bond O3-H···N18 2.00 Å, 0.033
5: O1-C2-O3-H19 -179°; O1-C2-N4-C5 1°; N6-C7-C8-C9 43°; C7-C8-C9-C10 -76°; hydrogen bond O3-H···N18 2.00 Å, 0.036